**Vibrations (computed, gas phase, harmonic)**

**OCC[C@H]1CC[C@]2(OC(F)(F)F)CC[C@H]2C1, C11H17F3O2**

Frequencies (harmonic, cm-1): 37, 44, 55, 101, 131, 153, 200, 211, 224, 246, 263, 291, 337, 350, 391, 415, 424, 463, 478, 507, 518, 532, 584, 628, 675, 695, 755, 780, 799, 843, 856, 883, 917, 920, 935, 976, 983, 999, 1019, 1037, 1066, 1093, 1104, 1123, 1135, 1155, 1163, 1176, 1183, 1195, 1209, 1227, 1244, 1252, 1264, 1265, 1282, 1292, 1294, 1310, 1331, 1336, 1348, 1379, 1389, 1397, 1405, 1424, 1455, 1478, 1485, 1491, 1499, 1504, 1507, 1534, 3011, 3021, 3023, 3028, 3042, 3045, 3049, 3050, 3075, 3081, 3086, 3090, 3093, 3104, 3145, 3162, 3860
Zero-point energy: 727.4 kJ/mol
Entropy at 298.15 K (vibrations below 60 cm^-1 counted as 60): 508.2 J/(mol K)
Rotational constants (GHz): 0.946, 0.312, 0.276

**OCC[C@H]1CC[C@]2(OC(F)(F)F)CC[C@@H]2C1, C11H17F3O2**

Frequencies (harmonic, cm-1): 36, 56, 59, 88, 108, 145, 149, 177, 219, 256, 264, 278, 325, 336, 364, 392, 407, 443, 455, 516, 530, 540, 630, 646, 688, 705, 739, 787, 794, 824, 850, 884, 893, 939, 951, 975, 1000, 1018, 1037, 1058, 1069, 1077, 1086, 1108, 1132, 1155, 1173, 1176, 1187, 1208, 1225, 1235, 1244, 1252, 1259, 1271, 1297, 1302, 1316, 1318, 1326, 1336, 1351, 1363, 1386, 1398, 1405, 1416, 1463, 1480, 1482, 1495, 1498, 1500, 1514, 1533, 2985, 2998, 3021, 3025, 3033, 3040, 3047, 3065, 3079, 3083, 3083, 3086, 3098, 3102, 3138, 3154, 3859
Zero-point energy: 726.7 kJ/mol
Entropy at 298.15 K (vibrations below 60 cm^-1 counted as 60): 517.2 J/(mol K)
Rotational constants (GHz): 0.975, 0.274, 0.250